**Computed geometry (isolated molecules, Å, at the energy minimum)**

17
C5H10O2
H -1.195 2.765 -1.143
H -0.822 3.056 0.574
C -1.301 2.375 -0.130
C 0.612 1.033 -0.215
H -0.043 -3.159 0.500
C 0.567 -1.442 -0.645
C 0.253 -2.126 0.682
H 1.132 1.976 -0.095
H -0.846 -0.584 1.145
H 1.212 -2.099 -1.229
H 1.151 -2.139 1.308
H 2.321 -0.061 -0.537
O -0.741 1.075 -0.033
H -0.368 -1.323 -1.196
C 1.243 -0.111 -0.478
O -0.820 -1.517 1.377
H -2.354 2.282 0.115
SMILES: CO/C=C\CCO

26
C10H14O2
H 2.606 1.901 2.788
C 0.932 1.095 1.717
H -2.422 -2.027 1.094
C 1.950 2.424 -0.492
H 0.532 0.582 2.584
H -0.003 -1.684 0.857
H -1.621 0.560 -0.415
C -1.920 -2.164 0.132
H 0.207 -2.557 -1.443
O -0.574 -0.860 -2.348
C 0.782 1.678 -0.606
C 2.612 2.508 0.728
H 2.343 2.941 -1.357
H -3.568 -2.342 -0.917
H -1.494 -1.141 -2.321
O -2.794 -1.779 -0.934
C -0.983 0.164 0.374
C -0.668 -1.307 0.072
H -1.549 0.212 1.307
H -1.648 -3.218 0.028
H 3.519 3.091 0.816
C 2.100 1.840 1.835
H 0.275 1.598 -1.559
H 1.059 -1.034 -1.186
C 0.071 -1.486 -1.253
C 0.258 1.005 0.498
SMILES: OCC(CO)Cc1ccccc1

20
C6H9F2NO2
F -0.484 1.597 -2.428
H -1.373 1.655 0.942
H -0.718 -0.332 2.106
H -0.523 -2.326 -0.036
H 0.165 2.923 -1.101
O 1.701 -1.030 1.791
H -1.864 0.749 -0.489
C -0.084 -1.412 0.345
C -1.124 0.805 0.311
C 0.272 0.896 -0.303
H 1.598 -0.758 -0.900
F 1.629 1.881 -1.948
H 0.017 -0.736 -1.683
H 0.996 1.181 0.462
C 0.544 -0.541 -0.749
C -1.087 -0.510 1.097
O 1.045 -3.079 1.525
H -2.062 -0.984 1.175
N 0.976 -1.882 1.298
C 0.377 1.902 -1.416
SMILES: O=[N+]([O-])[C@H]1CC[C@H](C(F)F)C1

20
C6H9F2NO2
H -2.054 -0.628 0.453
H 0.962 -0.772 -2.027
H 1.531 -0.991 1.452
F 0.339 -2.558 1.749
O 0.859 1.511 1.442
C -1.050 -0.246 0.625
N -0.009 2.031 0.753
H 1.600 0.189 -0.701
H -0.498 -1.971 -0.583
C -0.326 0.881 -1.386
C -0.947 1.134 -0.012
H 0.094 1.781 -1.829
C -0.003 -1.135 -0.089
H -1.876 1.692 -0.051
H -1.123 0.523 -2.039
C 0.687 -0.232 -1.125
H -0.897 -0.205 1.701
O -0.150 3.231 0.593
F 1.881 -2.501 0.200
C 0.982 -1.734 0.876
SMILES: O=[N+]([O-])[C@H]1CC[C@@H](C(F)F)C1

25
C7H14N2OS
H -0.202 0.649 1.282
H 2.769 0.005 0.848
N 0.481 0.256 -0.621
H -1.236 -1.641 -1.734
H -2.596 0.897 0.732
H 1.520 2.235 -0.478
C -0.502 0.896 0.258
C 0.460 -1.205 -0.524
O -1.341 3.134 0.473
C 2.811 -1.079 0.893
H 3.301 -1.468 0.002
H -2.957 -1.504 0.007
C -1.923 0.394 0.041
H 3.370 -1.388 1.772
N 0.779 2.883 -0.283
H -0.910 -2.874 -0.521
C -1.960 -1.120 0.221
H 0.261 0.498 -1.583
C -0.941 -1.797 -0.692
H -1.741 -1.365 1.262
S 1.157 -1.769 1.054
H -2.242 0.661 -0.972
H 0.935 3.873 -0.285
H 1.117 -1.583 -1.309
C -0.413 2.413 0.158
SMILES: CS[C@H]1CCC[C@H](C(N)=O)N1

25
C7H14N2OS
C 1.788 -1.157 0.017
H -1.692 0.121 0.856
C -0.691 -1.220 -0.267
N -0.784 0.073 0.408
H -0.779 -2.053 0.447
N -0.559 2.544 1.414
S -2.124 -1.464 -1.340
H 2.748 -1.202 -0.496
H 2.403 0.293 1.514
C 1.638 0.169 0.748
H 0.701 -2.312 -1.469
H -1.054 -0.429 -3.254
H 0.710 -0.569 -1.748
O 0.684 1.826 3.169
C -1.859 -0.174 -2.571
C 0.148 1.614 2.098
H 0.216 -0.490 2.211
H -1.651 0.773 -2.080
C 0.266 0.261 1.412
H -2.786 -0.090 -3.132
H -0.584 3.482 1.768
H -0.893 2.328 0.492
H 1.735 0.994 0.038
H 1.773 -1.975 0.743
C 0.647 -1.341 -0.978
SMILES: CS[C@H]1CCC[C@@H](C(N)=O)N1